**Acidities (calculated, isolated molecules, 298.15 K, machine-learned potential, ±0.6 kcal/mol)**

C=C(C)CC(OC)(OC)OC(C)=O

ion formed: atom; deprotonation enthalpy (kcal/mol)
- C=C(C)CC(OC)(OC)OC([CH2-])=O: C; 364.2

C=C(C)CC(OC)(OC)c1ccc(N)cc1

- C=C(C)CC(OC)(OC)c1ccc([NH-])cc1: N; 363.9